Computed bonds broken and formed (gas phase, 298.15 K, bond dissociation enthalpies in kJ/mol, machine-learned potential, ±2 kJ/mol)

C[Si](C)(C)c1nnsn1 + chloromethane (CCl) → CC[Si](C)(C)c1nnsn1 + hydrogen chloride (Cl): ΔH -20.6 kJ/mol
  broken: C-H in C[Si](C)(C)c1nnsn1 425.2, C-Cl in chloromethane (CCl) 349.7
  formed: C-C in CC[Si](C)(C)c1nnsn1 364.4, H-Cl in hydrogen chloride (Cl) 431.1

NC(CC=O)CC1CC1 + hydrogen ([H][H]) → acetaldehyde (CC=O) + NCCC1CC1: ΔH -26.0 kJ/mol
  broken: C-C in NC(CC=O)CC1CC1 320.4, H-H in hydrogen ([H][H]) 435.4
  formed: C-H in acetaldehyde (CC=O) 398.6, C-H in NCCC1CC1 383.2